**Computed vibrations of C#C[C@@H]1CCCC[C@H]1NC(C)=O, C10H15NO (gas phase, harmonic)**

Frequencies (harmonic, cm-1): 35, 54, 70, 93, 120, 141, 208, 250, 295, 326, 336, 400, 422, 434, 454, 518, 529, 558, 629, 647, 653, 667, 802, 853, 860, 901, 936, 959, 982, 1011, 1056, 1060, 1067, 1080, 1115, 1129, 1152, 1188, 1235, 1263, 1273, 1291, 1321, 1333, 1355, 1366, 1377, 1387, 1393, 1403, 1409, 1480, 1490, 1492, 1495, 1498, 1509, 1543, 1746, 2168, 3004, 3020, 3022, 3030, 3036, 3041, 3057, 3083, 3086, 3095, 3114, 3143, 3146, 3462, 3633
Zero-point energy: 6.372 eV
Entropy at 298.15 K (vibrations below 60 cm^-1 counted as 60): 465.4 J/(mol K)
Rotational constants (GHz): 1.262, 0.700, 0.485